Calculated bond dissociation enthalpy by substituent (gas phase, 298.15 K, ±2 kJ/mol):

substituent     molecule                   product                              bond dissociation enthalpy (kJ/mol)
nitro           CC(C)CC(CC=O)[N+](=O)[O-]  [CH2]C(CC(C)C)[N+](=O)[O-] + [CH]=O  344.4
4-fluorophenyl  CC(C)CC(CC=O)c1ccc(F)cc1   [CH2]C(CC(C)C)c1ccc(F)cc1 + [CH]=O   347.4
benzyl          CC(C)CC(CC=O)Cc1ccccc1     [CH2]C(Cc1ccccc1)CC(C)C + [CH]=O     349.5
H               CC(C)CCCC=O                [CH2]CCC(C)C + [CH]=O                350.7
methyl          CC(C)CC(C)CC=O             [CH2]C(C)CC(C)C + [CH]=O             350.9
amino           CC(C)CC(N)CC=O             [CH2]C(N)CC(C)C + [CH]=O             353.9